Reaction energies (calculated, gas phase, 298.15 K, ±0.6 kcal/mol)

| reaction | type | reaction enthalpy (kcal/mol) | ΔG (kcal/mol) | log10 K |
| --- | --- | --- | --- | --- |
| C#Cc1csc(C(O)Cl)n1 + Cl -> C#Cc1csc(CO)n1 + ClCl | reverse of the chlorination of a saturated carbon | 31.9 | 30.9 | -22.6 |
| C#Cc1nc(CO)sc1Cl + Cl -> C#Cc1csc(CO)n1 + ClCl | reverse of the chlorination of the aromatic ring | 24.1 | 23.8 | -17.4 |
| C#Cc1csc(C)n1 + CO -> C#Cc1csc(CO)n1 + C | reverse of the exchange of groups with methane | -4.4 | -2.0 | 1.5 |
| C#C + Cc1csc(CO)n1 -> C#Cc1csc(CO)n1 + C | reverse of the exchange of groups with methane | -4.6 | -4.4 | 3.2 |
| C#Cc1nc(N)sc1[N+](=O)[O-] + O -> C#Cc1csc(N)n1 + O[N+](=O)[O-] | reverse of the nitration of the aromatic ring with nitric acid | 23.7 | 22.4 | -16.4 |
| C#Cc1nc(N)sc1Cl + Cl -> C#Cc1csc(N)n1 + ClCl | reverse of the chlorination of the aromatic ring | 24.3 | 24.0 | -17.6 |
| C#C + Cc1csc(N)n1 -> C#Cc1csc(N)n1 + C | reverse of the exchange of groups with methane | -5.0 | -4.8 | 3.5 |
| C=Cc1csc(N)n1 -> C#Cc1csc(N)n1 + [H][H] | reverse of the hydrogenation of the C#C bond to C=C | 44.3 | 35.3 | -25.9 |
| C=Cc1csc(O)n1 -> C#Cc1csc(O)n1 + [H][H] | reverse of the hydrogenation of the C#C bond to C=C | 44.5 | 35.4 | -26.0 |
| C#Cc1nc(O)sc1[N+](=O)[O-] + O -> C#Cc1csc(O)n1 + O[N+](=O)[O-] | reverse of the nitration of the aromatic ring with nitric acid | 22.6 | 21.3 | -15.6 |
| C#Cc1nc(O)sc1Cl + Cl -> C#Cc1csc(O)n1 + ClCl | reverse of the chlorination of the aromatic ring | 24.2 | 23.9 | -17.5 |
| C#C + Cc1csc(O)n1 -> C#Cc1csc(O)n1 + C | reverse of the exchange of groups with methane | -4.8 | -4.6 | 3.4 |
| C#Cc1nc(S)sc1[N+](=O)[O-] + O -> C#Cc1csc(S)n1 + O[N+](=O)[O-] | reverse of the nitration of the aromatic ring with nitric acid | 21.7 | 20.4 | -14.9 |
| C=Cc1csc(S)n1 -> C#Cc1csc(S)n1 + [H][H] | reverse of the hydrogenation of the C#C bond to C=C | 44.5 | 35.5 | -26.0 |
| C#Cc1nc(S)sc1Cl + Cl -> C#Cc1csc(S)n1 + ClCl | reverse of the chlorination of the aromatic ring | 24.1 | 23.7 | -17.4 |
| C#C + Cc1csc(S)n1 -> C#Cc1csc(S)n1 + C | reverse of the exchange of groups with methane | -4.5 | -4.3 | 3.2 |